## Conformers (computed, gas phase, atoms numbered as in the SMILES, hydrogens last, ±0.1 kcal/mol)

### C#Cc1ccc(CC(C)=O)[nH]1

conformer	shape	ΔE (kcal/mol)
1	C5-C6-C7-C8 146°; C6-C7-C8-C9 -151°; hydrogen bond N11-H···O10 2.15 Å	0.00
2	C5-C6-C7-C8 131°; C6-C7-C8-C9 -116°; hydrogen bond N11-H···O10 2.30 Å	0.11
3	C5-C6-C7-C8 128°; C6-C7-C8-C9 -102°	0.11
4	C5-C6-C7-C8 76°; C6-C7-C8-C9 53°	2.13

### C#Cc1ccc(CN)[nH]1

conformer	shape	ΔE (kcal/mol)
1	C5-C6-C7-N8 146°; C6-C7-N8-H15 -71°	0.00
2	C5-C6-C7-N8 98°; C6-C7-N8-H15 -56°	2.09
3	C5-C6-C7-N8 -26°; C6-C7-N8-H15 -63°	2.70

### C#Cc1ccc(Cc2ccccc2)[nH]1

conformer	shape	ΔE (kcal/mol)
1	C5-C6-C7-C8 -145°; C6-C7-C8-C9 68°	0.00
2	C5-C6-C7-C8 2°; C6-C7-C8-C9 -90°	0.92
3	C5-C6-C7-C8 -2°; C6-C7-C8-C9 95°	0.93

### C#Cc1ccc(OC(C)=O)[nH]1

conformer	shape	ΔE (kcal/mol)
1	C5-C6-O7-C8 -179°; C6-O7-C8-C9 180°; hydrogen bond N11-H···O10 2.04 Å	0.00
2	C5-C6-O7-C8 -1°; C6-O7-C8-C9 180°	1.57
3	C5-C6-O7-C8 86°; C6-O7-C8-C9 -1°	4.96

### C#Cc1ccc(OC(F)(F)F)[nH]1

conformer	shape	ΔE (kcal/mol)
1	C5-C6-O7-C8 81°; C6-O7-C8-F9 177°	0.00
2	C5-C6-O7-C8 0°; C6-O7-C8-F9 180°	0.80

### C#Cc1ccc(OC)[nH]1

conformer	shape	ΔE (kcal/mol)
1	C5-C6-O7-C8 0°	0.00
2	C5-C6-O7-C8 179°	3.55